Conformers (computed, isolated molecules, atoms numbered as in the SMILES, hydrogens last, machine-learned potential, ±0.004 eV)

O=[N+]([O-])[C@@]1(OC(F)(F)F)CSC[C@@H]1O

| conformer | shape | relative energy (eV) |
| --- | --- | --- |
| 1 | O1-N2-C4-O5 6°; N2-C4-O5-C6 84°; C4-O5-C6-F7 -37°; C12-C13-O14-H20 -65° | 0.000 |
| 2 | O1-N2-C4-O5 124°; N2-C4-O5-C6 -70°; C4-O5-C6-F7 166°; C12-C13-O14-H20 170° | 0.040 |
| 3 | O1-N2-C4-O5 50°; N2-C4-O5-C6 76°; C4-O5-C6-F7 75°; C12-C13-O14-H20 180° | 0.054 |
| 4 | O1-N2-C4-O5 136°; N2-C4-O5-C6 -67°; C4-O5-C6-F7 153°; C12-C13-O14-H20 169° | 0.088 |

COc1ccc(CC(=O)Br)cc1

| conformer | shape | relative energy (eV) |
| --- | --- | --- |
| 1 | C1-O2-C3-C4 -179°; C5-C6-C7-C8 107°; C6-C7-C8-O9 104° | 0.000 |
| 2 | C1-O2-C3-C4 180°; C5-C6-C7-C8 100°; C6-C7-C8-O9 102° | 0.001 |
| 3 | C1-O2-C3-C4 179°; C5-C6-C7-C8 -107°; C6-C7-C8-O9 -6° | 0.018 |

C=C(C)[C@@H](O)/C=C/Cc1ccccc1

| conformer | shape | relative energy (eV) |
| --- | --- | --- |
| 1 | C1-C2-C4-O5 118°; C2-C4-O5-H21 -58°; C2-C4-C6-C7 -121°; C6-C7-C8-C9 -2°; C7-C8-C9-C10 90° | 0.000 |
| 2 | C1-C2-C4-O5 -11°; C2-C4-O5-H21 171°; C2-C4-C6-C7 118°; C6-C7-C8-C9 116°; C7-C8-C9-C10 113° | 0.001 |
| 3 | C1-C2-C4-O5 -7°; C2-C4-O5-H21 169°; C2-C4-C6-C7 125°; C6-C7-C8-C9 4°; C7-C8-C9-C10 88° | 0.014 |
| 4 | C1-C2-C4-O5 -10°; C2-C4-O5-H21 172°; C2-C4-C6-C7 121°; C6-C7-C8-C9 -118°; C7-C8-C9-C10 80° | 0.014 |
| 5 | C1-C2-C4-O5 129°; C2-C4-O5-H21 169°; C2-C4-C6-C7 120°; C6-C7-C8-C9 -3°; C7-C8-C9-C10 88° | 0.027 |